Isomers of C10H17NOS, computed (isolated molecules, 298.15 K, ±0.6 kcal/mol)

isomer	relative enthalpy (kcal/mol)
C[C@]12CC[C@@H](S)[C@H](C(N)=O)[C@H]1CC2	0.0
CC(=O)[C@H]1C[C@H](CN)[C@@H]2SCC[C@@H]21	1.9
CCC(C)(C)[C@H]1C[C@]2(NC=O)S[C@H]12	28.7
C#C[C@H]1SCCCC[C@H]1O[C@H](C)N	52.7